## Calculated bond strengths (gas phase, 298.15 K, from a machine-learned potential, ±0.5 kcal/mol)

### OCC1CCC(C(F)(F)F)CC1

| bond | radicals formed | bond dissociation enthalpy (kcal/mol) |
| --- | --- | --- |
| C-C | [CH2]O + FC(F)(F)C1CC[CH]CC1 | 86.1 |
| C-O | [OH] + [CH2]C1CCC(C(F)(F)F)CC1 | 94.2 |
| C-H | O[CH]C1CCC(C(F)(F)F)CC1 + [H] | 95.2 |
| C-H | OC[C]1CCC(C(F)(F)F)CC1 + [H] | 98.0 |
| C-H | OCC1[CH]CC(C(F)(F)F)CC1 + [H] | 99.6 |
| C-H | OCC1CC[C](C(F)(F)F)CC1 + [H] | 99.6 |
| C-H | OCC1C[CH]C(C(F)(F)F)CC1 + [H] | 100.0 |
| C-C | OCC1CC[CH]CC1 + F[C](F)F | 101.3 |
| O-H | [O]CC1CCC(C(F)(F)F)CC1 + [H] | 104.6 |
| C-F | OCC1CCC([C](F)F)CC1 + [F] | 127.8 |

### OCC1CCC(O)CC1

| bond | radicals formed | bond dissociation enthalpy (kcal/mol) |
| --- | --- | --- |
| C-C | [CH2]O + OC1CC[CH]CC1 | 86.1 |
| C-H | OCC1CC[C](O)CC1 + [H] | 94.1 |
| C-O | [OH] + [CH2]C1CCC(O)CC1 | 94.2 |
| C-H | O[CH]C1CCC(O)CC1 + [H] | 95.2 |
| C-O | OCC1CC[CH]CC1 + [OH] | 96.1 |
| C-H | OC[C]1CCC(O)CC1 + [H] | 97.7 |
| C-H | OCC1[CH]CC(O)CC1 + [H] | 99.2 |
| C-H | OCC1C[CH]C(O)CC1 + [H] | 99.8 |
| O-H | [O]CC1CCC(O)CC1 + [H] | 104.5 |
| O-H | [O]C1CCC(CO)CC1 + [H] | 105.8 |

### SC1CCC(Cc2ccccc2)CC1

| bond | radicals formed | bond dissociation enthalpy (kcal/mol) |
| --- | --- | --- |
| C-S | [SH] + [CH]1CCC(Cc2ccccc2)CC1 | 75.1 |
| C-C | SC1CC[CH]CC1 + [CH2]c1ccccc1 | 77.5 |
| S-H | [S]C1CCC(Cc2ccccc2)CC1 + [H] | 87.7 |
| C-H | SC1CCC([CH]c2ccccc2)CC1 + [H] | 91.5 |
| C-H | S[C]1CCC(Cc2ccccc2)CC1 + [H] | 93.3 |
| C-H | SC1CC[C](Cc2ccccc2)CC1 + [H] | 97.5 |
| C-H | SC1[CH]CC(Cc2ccccc2)CC1 + [H] | 98.7 |
| C-H | SC1C[CH]C(Cc2ccccc2)CC1 + [H] | 99.3 |
| C-C | [CH2]C1CCC(S)CC1 + [c]1ccccc1 | 103.7 |
| C-H | SC1CCC(Cc2c[c]ccc2)CC1 + [H] | 112.5 |
| C-H | SC1CCC(Cc2[c]cccc2)CC1 + [H] | 112.5 |
| C-H | SC1CCC(Cc2cc[c]cc2)CC1 + [H] | 112.9 |

### BrC1CCC(c2ccccc2)C1

| bond | radicals formed | bond dissociation enthalpy (kcal/mol) |
| --- | --- | --- |
| C-Br | [Br] + [CH]1CCC(c2ccccc2)C1 | 69.2 |
| C-H | BrC1CC[C](c2ccccc2)C1 + [H] | 83.6 |
| C-H | BrC1[CH]C(c2ccccc2)CC1 + [H] | 93.0 |
| C-H | BrC1[CH]CC(c2ccccc2)C1 + [H] | 93.6 |
| C-H | Br[C]1CCC(c2ccccc2)C1 + [H] | 96.0 |
| C-H | BrC1C[CH]C(c2ccccc2)C1 + [H] | 96.7 |
| C-C | BrC1C[CH]CC1 + [c]1ccccc1 | 99.5 |
| C-H | BrC1CCC(c2[c]cccc2)C1 + [H] | 111.9 |
| C-H | BrC1CCC(c2c[c]ccc2)C1 + [H] | 112.5 |
| C-H | BrC1CCC(c2cc[c]cc2)C1 + [H] | 112.9 |

### C#CC1CCC(C(=O)OC)C1

| bond | radicals formed | bond dissociation enthalpy (kcal/mol) |
| --- | --- | --- |
| C-H | C#C[C]1CCC(C(=O)OC)C1 + [H] | 85.4 |
| C-O | C#CC1CCC(C([O])=O)C1 + [CH3] | 87.6 |
| C-H | C#CC1CC[C](C(=O)OC)C1 + [H] | 89.2 |
| C-C | C#CC1C[CH]CC1 + CO[C]=O | 90.3 |
| C-H | C#CC1C[CH]C(C(=O)OC)C1 + [H] | 96.7 |
| C-H | C#CC1[CH]CC(C(=O)OC)C1 + [H] | 97.9 |
| C-H | C#CC1[CH]C(C(=O)OC)CC1 + [H] | 98.0 |
| C-H | C#CC1CCC(C(=O)O[CH2])C1 + [H] | 99.5 |
| C-O | C#CC1CCC([C]=O)C1 + C[O] | 100.4 |
| C-C | [C]#C + COC(=O)C1C[CH]CC1 | 122.0 |
| C-H | [C]#CC1CCC(C(=O)OC)C1 + [H] | 133.0 |

### C#CC1CCC(C(C)(C)C)C1

| bond | radicals formed | bond dissociation enthalpy (kcal/mol) |
| --- | --- | --- |
| C-C | C#CC1C[CH]CC1 + C[C](C)C | 82.2 |
| C-H | C#C[C]1CCC(C(C)(C)C)C1 + [H] | 84.9 |
| C-C | C#CC1CCC([C](C)C)C1 + [CH3] | 86.9 |
| C-H | C#CC1CC[C](C(C)(C)C)C1 + [H] | 94.5 |
| C-H | C#CC1C[CH]C(C(C)(C)C)C1 + [H] | 96.1 |
| C-H | C#CC1[CH]C(C(C)(C)C)CC1 + [H] | 97.3 |
| C-H | C#CC1[CH]CC(C(C)(C)C)C1 + [H] | 97.6 |
| C-H | C#CC1CCC(C([CH2])(C)C)C1 + [H] | 102.2 |
| C-C | [C]#C + CC(C)(C)C1C[CH]CC1 | 122.2 |
| C-H | [C]#CC1CCC(C(C)(C)C)C1 + [H] | 133.1 |